## Conformers, calculated (isolated molecules, atoms numbered as in the SMILES, hydrogens last, from a machine-learned potential, ±0.4 kJ/mol)

### N#Cc1ccc(N(B(O)O)C(=O)O)cc1

conformer,shape,energy above the lowest (kJ/mol)
1,C5-C6-N7-B8 -104°; C6-N7-B8-O9 179°; N7-B8-O9-H18 0°; N7-B8-O10-H19 179°; C6-N7-C11-O12 -179°; hydrogen bond O9-H···O12 1.83 Å,0.0
2,C5-C6-N7-B8 112°; C6-N7-B8-O9 -180°; N7-B8-O9-H18 0°; N7-B8-O10-H19 -179°; C6-N7-C11-O12 0°,14.0
3,C5-C6-N7-B8 70°; C6-N7-B8-O9 179°; N7-B8-O9-H18 0°; N7-B8-O10-H19 180°; C6-N7-C11-O12 -177°; hydrogen bond O9-H···O12 1.81 Å,16.0
4,C5-C6-N7-B8 70°; C6-N7-B8-O9 1°; N7-B8-O9-H18 1°; N7-B8-O10-H19 0°; C6-N7-C11-O12 0°,22.6

### C=C(/C=C/CN)P(C)C

conformer,shape,energy above the lowest (kJ/mol)
1,C1-C2-C3-C4 170°; C3-C4-C5-N6 115°; C4-C5-N6-H16 -52°; C1-C2-P7-C8 8°,0.0
2,C1-C2-C3-C4 -170°; C3-C4-C5-N6 122°; C4-C5-N6-H16 174°; C1-C2-P7-C8 -10°,0.0
3,C1-C2-C3-C4 170°; C3-C4-C5-N6 124°; C4-C5-N6-H16 -66°; C1-C2-P7-C8 110°,0.8
4,C1-C2-C3-C4 -42°; C3-C4-C5-N6 124°; C4-C5-N6-H16 -65°; C1-C2-P7-C8 139°,8.1
5,C1-C2-C3-C4 -180°; C3-C4-C5-N6 117°; C4-C5-N6-H16 63°; C1-C2-P7-C8 -50°,8.4

### COc1ccc(C2=C[C@@H]2C(=O)O)cc1

conformer,shape,energy above the lowest (kJ/mol)
1,C1-O2-C3-C4 0°; C5-C6-C7-C8 -180°; C8-C9-C10-O11 -24°; C9-C10-O12-H22 180°,0.0
2,C1-O2-C3-C4 -179°; C5-C6-C7-C8 -2°; C8-C9-C10-O11 155°; C9-C10-O12-H22 -179°,0.4
3,C1-O2-C3-C4 179°; C5-C6-C7-C8 179°; C8-C9-C10-O11 -25°; C9-C10-O12-H22 180°,0.7
4,C1-O2-C3-C4 -1°; C5-C6-C7-C8 -1°; C8-C9-C10-O11 155°; C9-C10-O12-H22 -179°,1.3

### COC(=O)[C@@]12CCCC[C@@H]1NCNC2

conformer,shape,energy above the lowest (kJ/mol)
1,C1-O2-C3-O4 0°; O2-C3-C5-C6 -161°; C3 on C5 axial; C14 on C5 equatorial; N11 on C10 axial; C3 on C5 equatorial; C6 on C5 axial; C9 on C10 equatorial,0.0
2,C1-O2-C3-O4 0°; O2-C3-C5-C6 40°; C3 on C5 axial; C14 on C5 equatorial; N11 on C10 axial; C3 on C5 equatorial; C6 on C5 axial; C9 on C10 equatorial,0.2
3,C1-O2-C3-O4 2°; O2-C3-C5-C6 -69°; C3 on C5 equatorial; C14 on C5 axial; N11 on C10 equatorial; C3 on C5 axial; C6 on C5 equatorial; C9 on C10 axial,4.3
4,C1-O2-C3-O4 -1°; O2-C3-C5-C6 111°; C3 on C5 equatorial; C14 on C5 axial; N11 on C10 equatorial; C3 on C5 axial; C6 on C5 equatorial; C9 on C10 axial,8.1